Calculated reaction enthalpies from bond strengths (gas phase, 298.15 K, bond dissociation enthalpies in kcal/mol, machine-learned potential, ±0.5 kcal/mol)

bromocyclohexane, BrC1CCCCC1 + hydrogen sulfide, S → SC1CCCCC1Br + hydrogen, [H][H]
Broken: C-H in bromocyclohexane, BrC1CCCCC1 96.2, S-H in hydrogen sulfide, S 90.9
Formed: C-S in SC1CCCCC1Br 71.3, H-H in hydrogen, [H][H] 104.1
ΔH = 187.1 - 175.4 = 11.7 kcal/mol